**Geometry, calculated (isolated molecules, Å, at the energy minimum)**

43
C16H22N2OS2
H 1.153 -3.124 0.916
H -1.057 -0.496 0.915
H -3.553 1.113 -4.587
C 0.579 0.585 1.748
C -0.337 -1.847 -1.019
H -0.557 0.052 -1.759
N -0.897 -0.893 -1.832
H 3.573 -1.329 0.379
C 1.691 -2.397 0.308
C 0.712 -1.286 -0.073
H -0.703 1.595 0.326
C 0.120 1.853 0.997
H -2.293 -3.128 -2.517
C -3.660 -2.187 -3.906
H 2.005 -2.922 -0.597
H 0.249 4.378 3.422
C 2.706 1.765 2.584
O -0.672 -3.015 -1.022
H -4.835 -0.925 -5.211
C -0.374 2.960 1.928
H 2.972 2.531 1.853
S 1.695 2.583 3.834
C -4.025 -0.984 -4.500
C -3.311 0.153 -4.152
C -0.013 -0.701 1.161
H 2.525 0.561 0.845
H -4.187 -3.100 -4.147
H 3.537 -2.811 1.320
H 1.399 4.186 2.106
H -0.023 -1.474 1.929
C -1.967 -1.013 -2.723
C 2.103 0.546 1.854
H 0.195 0.651 2.768
H 1.241 -0.488 -0.605
C 0.705 3.646 2.754
C -2.613 -2.221 -3.000
H -0.871 3.732 1.334
N -2.300 0.151 -3.281
H -1.128 2.541 2.599
H 3.627 1.469 3.084
C 2.948 -1.939 1.035
H 0.923 2.238 0.359
S 2.721 -1.009 2.574

Structure: O=C(Nc1ccccn1)[C@@H]1CCS[C@@H]2CSCCC[C@H]2C1

42
C18H20N2O2
C 1.715 1.419 3.589
C 0.870 -0.854 2.838
H -2.504 -0.111 -0.791
H 1.369 -2.347 6.295
O 1.284 1.963 2.439
C 0.782 0.837 -2.549
N -0.322 0.789 -4.721
C 1.373 -0.016 3.817
C -1.555 0.338 -2.648
H 1.395 2.003 -4.786
H -2.309 -0.666 1.310
C -1.569 0.150 -1.264
H -0.119 2.875 -5.066
C 0.512 -2.173 3.063
C 0.003 -2.382 1.645
H -1.982 -0.389 -5.189
C -0.415 0.311 -0.511
H -1.076 -2.501 1.568
C -1.667 0.178 1.579
O 2.347 2.068 4.379
N -0.375 0.158 0.909
C -0.380 0.669 -3.324
H 1.388 -0.906 0.728
C -1.565 0.585 -5.434
C 0.760 0.675 -1.179
H 0.493 -3.152 1.052
C 0.687 -2.764 4.302
H 1.718 1.092 -3.023
H 0.550 1.802 -6.312
C 0.413 1.931 -5.240
H -1.505 0.154 2.655
H -2.317 1.356 -5.214
C 0.511 -0.901 1.371
H -1.356 0.606 -6.501
H 1.665 0.845 -0.612
C 1.549 -0.603 5.075
H -2.183 1.101 1.324
H 0.424 -3.790 4.514
H -2.482 0.218 -3.186
H 0.705 1.366 1.918
H 1.949 0.006 5.873
C 1.219 -1.940 5.305

Structure: CN(C)c1ccc(N(C)[C@@H]2Cc3cccc(C(=O)O)c32)cc1

26
C12H11N3
H -1.502 1.409 -3.753
H 1.760 0.920 -0.836
C 3.594 -0.080 2.326
H -0.028 -1.932 2.346
H -3.186 -0.811 -2.473
C 1.549 -0.027 1.078
H -3.558 1.144 -0.903
N -2.552 -0.790 0.452
H -2.456 -2.266 1.880
C 0.110 -0.325 0.898
H -2.139 -0.125 -4.564
H 4.148 -0.342 3.219
H 1.745 -0.861 3.065
C 2.261 0.621 0.072
C 2.241 -0.380 2.234
H -2.016 1.850 -1.440
C -1.887 -1.509 1.355
C -2.554 0.921 -1.263
C 3.614 0.869 0.261
H 4.187 1.364 -0.512
C -2.061 0.486 -3.676
C -2.635 0.121 -2.532
C -0.542 -1.320 1.622
N -0.543 0.397 -0.019
N 4.288 0.529 1.363
C -1.838 0.136 -0.199

Structure: C=CCc1nccc(-c2ccncc2)n1

23
C8H12O3
C 1.517 -2.315 -0.024
O 1.238 0.034 -0.091
C 0.507 1.161 0.060
H 2.627 -3.299 -1.572
H 0.334 -1.154 1.339
O -3.292 1.728 -0.610
C 1.870 -3.170 0.937
O -3.178 3.927 -0.203
H 1.074 2.026 -0.259
H -0.760 3.406 0.252
H 2.507 -4.018 0.726
H -1.645 2.868 1.656
H -1.312 0.412 0.832
H -0.335 -1.274 -0.303
H -4.018 3.875 -0.676
H 1.117 -2.549 -2.113
C -2.706 2.663 -0.135
C -0.738 1.274 0.528
H 2.506 -1.541 -1.753
H 1.527 -3.043 1.954
C 0.590 -1.179 0.277
C -1.404 2.608 0.621
C 1.973 -2.439 -1.444

Structure: C=C(C)CO/C=C/CC(=O)O

7
C3H2Cl2
H -1.534 0.627 -0.244
C 0.797 -1.573 -0.199
H 1.312 -2.496 -0.304
Cl 0.216 1.978 -0.984
C 0.218 -0.525 -0.079
C -0.497 0.726 0.058
Cl -0.512 1.263 1.752

Structure: C#CC(Cl)Cl

26
C12H12N2
H 1.661 -3.532 -2.241
N -1.309 2.878 -2.417
C 1.407 -1.490 1.020
H -0.019 4.212 2.517
C 1.140 -1.648 -1.359
C 0.510 0.509 -0.222
N -3.038 1.803 0.361
H 2.299 -4.568 -0.086
H 1.033 1.125 0.510
H -3.480 2.714 0.364
H -1.517 -0.098 -0.636
H 0.691 0.947 -1.206
C 1.857 -2.805 1.059
C -0.987 2.830 1.006
H -3.499 1.241 -0.343
C 1.948 -3.547 -0.114
C 1.589 -2.964 -1.325
C -1.620 1.931 0.032
H 1.340 -0.916 1.935
C -1.419 2.492 -1.332
C -0.985 0.530 0.082
H 2.139 -3.249 2.004
C 1.043 -0.897 -0.189
C -0.471 3.564 1.808
H 0.866 -1.197 -2.305
H -1.182 0.136 1.078

Structure: C#C[C@@](N)(C#N)CCc1ccccc1